# Effects of one substituent (computed, isolated molecules, 298.15 K, machine-learned potential, ±3 kJ/mol)

## Deprotonation enthalpy

substituent: molecule; product; deprotonation enthalpy (kJ/mol)
cyano: N#Cc1cc(C2CO2)[nH]n1; N#Cc1cc(C2CO2)[n-]n1; 1385
formyl: O=Cc1cc(C2CO2)[nH]n1; O=Cc1cc(C2CO2)[n-]n1; 1403
cyanomethyl: N#CCc1cc(C2CO2)[nH]n1; N#CCc1cc(C2CO2)[n-]n1; 1421
dihydroxyboryl: OB(O)c1cc(C2CO2)[nH]n1; OB(O)c1cc(C2CO2)[n-]n1; 1426
benzyl: c1ccc(Cc2cc(C3CO3)[nH]n2)cc1; c1ccc(Cc2cc(C3CO3)[n-]n2)cc1; 1446
H: c1cc(C2CO2)[nH]n1; c1cc(C2CO2)[n-]n1; 1460
methyl: Cc1cc(C2CO2)[nH]n1; Cc1cc(C2CO2)[n-]n1; 1465

nitro: BC[N+](=O)[O-]; B[CH-][N+](=O)[O-]; 1372
methylsulfonyl: BCS(C)(=O)=O; B[CH-]S(C)(=O)=O; 1383
cyano: BCC#N; B[CH-]C#N; 1385
formyl: BCC=O; B[CH-]C=O; 1390
carboxy: BCC(=O)O; B[CH-]C(=O)O; 1395
methylsulfinyl: BCS(C)=O; B[CH-]S(C)=O; 1404
carbamoyl: BCC(N)=O; B[CH-]C(N)=O; 1414
methoxycarbonyl: BCC(=O)OC; B[CH-]C(=O)OC; 1421
acetyl: BCC(C)=O; B[CH-]C(C)=O; 1425

## Imine formation with methylamine with CN

substituent: molecule; product; reaction enthalpy (kJ/mol)
cyano: CCCC(=O)c1cccc(C#N)c1; CCCC(=NC)c1cccc(C#N)c1 + O; -1
methylsulfonyl: CCCC(=O)c1cccc(S(C)(=O)=O)c1; CCCC(=NC)c1cccc(S(C)(=O)=O)c1 + O; -1
trifluoromethyl: CCCC(=O)c1cccc(C(F)(F)F)c1; CCCC(=NC)c1cccc(C(F)(F)F)c1 + O; 1
methoxycarbonyl: CCCC(=O)c1cccc(C(=O)OC)c1; CCCC(=NC)c1cccc(C(=O)OC)c1 + O; 1
bromo: CCCC(=O)c1cccc(Br)c1; CCCC(=NC)c1cccc(Br)c1 + O; 1
acetoxy: CCCC(=O)c1cccc(OC(C)=O)c1; CCCC(=NC)c1cccc(OC(C)=O)c1 + O; 1
chloro: CCCC(=O)c1cccc(Cl)c1; CCCC(=NC)c1cccc(Cl)c1 + O; 1
carboxy: CCCC(=O)c1cccc(C(=O)O)c1; CCCC(=NC)c1cccc(C(=O)O)c1 + O; 1
ethynyl: C#Cc1cccc(C(=O)CCC)c1; C#Cc1cccc(C(CCC)=NC)c1 + O; 2
mercapto: CCCC(=O)c1cccc(S)c1; CCCC(=NC)c1cccc(S)c1 + O; 2
vinyl: C=Cc1cccc(C(=O)CCC)c1; C=Cc1cccc(C(CCC)=NC)c1 + O; 3
aminomethyl: CCCC(=O)c1cccc(CN)c1; CCCC(=NC)c1cccc(CN)c1 + O; 3
ethyl: CCCC(=O)c1cccc(CC)c1; CCCC(=NC)c1cccc(CC)c1 + O; 4
isopropyl: CCCC(=O)c1cccc(C(C)C)c1; CCCC(=NC)c1cccc(C(C)C)c1 + O; 4
tert-butyl: CCCC(=O)c1cccc(C(C)(C)C)c1; CCCC(=NC)c1cccc(C(C)(C)C)c1 + O; 4
methyl: CCCC(=O)c1cccc(C)c1; CCCC(=NC)c1cccc(C)c1 + O; 4
phenyl: CCCC(=O)c1cccc(-c2ccccc2)c1; CCCC(=NC)c1cccc(-c2ccccc2)c1 + O; 5
hydroxy: CCCC(=O)c1cccc(O)c1; CCCC(=NC)c1cccc(O)c1 + O; 6
methoxy: CCCC(=O)c1cccc(OC)c1; CCCC(=NC)c1cccc(OC)c1 + O; 6
cyclopropyl: CCCC(=O)c1cccc(C2CC2)c1; CCCC(=NC)c1cccc(C2CC2)c1 + O; 9